Computed positions (Å), relaxed molecules. Atoms in the order of the SMILES, hydrogens last

# COC[C@@H](N=O)C(F)(F)F

atom,x (Å),y (Å),z (Å)
C1,1.65,-1.67,1.19
O2,0.77,-1.27,0.16
C3,0.34,0.05,0.34
C4,-0.65,0.34,-0.77
N5,-1.89,-0.46,-0.49
O6,-2.12,-1.26,-1.35
C7,-1.04,1.80,-0.81
F8,-2.01,2.02,-1.69
F9,-1.47,2.24,0.38
F10,0.00,2.56,-1.16
H11,1.95,-2.69,0.97
H12,1.15,-1.63,2.16
H13,2.54,-1.03,1.22
H14,-0.15,0.18,1.31
H15,1.18,0.76,0.28
H16,-0.25,0.06,-1.74

Bonds of each atom but hydrogen, with their lengths:
C1: O2 1.41, H11 1.09, H12 1.09, H13 1.10
O2: C1 1.41, C3 1.40
C3: O2 1.40, C4 1.52, H14 1.09, H15 1.10
C4: C3 1.52, N5 1.50, C7 1.51, H16 1.09
N5: C4 1.50, O6 1.20
O6: N5 1.20
C7: C4 1.51, F8 1.33, F9 1.34, F10 1.33
F8: C7 1.33
F9: C7 1.34
F10: C7 1.33

Double bond: N5=O6

Angles: C1–O2–C3 111°, O2–C3–C4 107°, C3–C4–N5 108°, C3–C4–C7 112°, N5–C4–C7 108°, C4–N5–O6 112°, C4–C7–F8 111°, C4–C7–F9 112°, C4–C7–F10 111°, F8–C7–F9 107°, F8–C7–F10 108°, F9–C7–F10 107°

# NC[C@@H]1NC(=O)[C@@H]1Cc1ccccc1

atom,x (Å),y (Å),z (Å)
N1,2.55,1.81,1.54
C2,1.65,1.01,0.71
C3,1.17,-0.17,1.54
N4,2.25,-1.08,1.92
C5,1.78,-2.15,1.20
O6,2.22,-3.24,0.97
C7,0.51,-1.38,0.81
C8,0.21,-1.32,-0.68
C9,-0.97,-0.46,-1.02
C10,-0.84,0.66,-1.85
C11,-1.93,1.46,-2.16
C12,-3.18,1.16,-1.64
C13,-3.34,0.04,-0.82
C14,-2.24,-0.76,-0.52
H15,3.01,2.52,0.98
H16,2.03,2.30,2.25
H17,0.78,1.56,0.33
H18,2.22,0.64,-0.14
H19,0.60,0.19,2.40
H20,3.16,-0.89,2.31
H21,-0.36,-1.74,1.36
H22,0.03,-2.35,-1.01
H23,1.09,-0.98,-1.23
H24,0.14,0.90,-2.26
H25,-1.80,2.32,-2.80
H26,-4.04,1.78,-1.88
H27,-4.31,-0.21,-0.42
H28,-2.37,-1.62,0.12

Bonds of each atom but hydrogen, with their lengths:
N1: C2 1.46, H15 1.01, H16 1.01
C2: N1 1.46, C3 1.52, H17 1.10, H18 1.09
C3: C2 1.52, N4 1.46, C7 1.56, H19 1.09
N4: C3 1.46, C5 1.37, H20 1.01
C5: N4 1.37, O6 1.20, C7 1.54
O6: C5 1.20
C7: C3 1.56, C5 1.54, C8 1.52, H21 1.09
C8: C7 1.52, C9 1.50, H22 1.10, H23 1.09
C9: C8 1.50, C10 1.40, C14 1.40
C10: C9 1.40, C11 1.39, H24 1.09
C11: C10 1.39, C12 1.39, H25 1.08
C12: C11 1.39, C13 1.40, H26 1.09
C13: C12 1.40, C14 1.39, H27 1.08
C14: C9 1.40, C13 1.39, H28 1.08

Double bond: C5=O6
Aromatic bonds: C9:C10, C9:C14, C10:C11, C11:C12, C12:C13, C13:C14

Angles: N1–C2–C3 108°, C2–C3–N4 113°, C2–C3–C7 119°, N4–C3–C7 87°, C3–N4–C5 96°, N4–C5–O6 133°, N4–C5–C7 91°, O6–C5–C7 135°, C3–C7–C5 85°, C3–C7–C8 121°, C5–C7–C8 116°, C7–C8–C9 114°, C8–C9–C10 121°, C8–C9–C14 121°, C10–C9–C14 118°, C9–C10–C11 121°, C10–C11–C12 120°, C11–C12–C13 120°, C12–C13–C14 120°, C9–C14–C13 121°

# FC[C@@H]1CC[C@H]1OC(F)(F)F

atom,x (Å),y (Å),z (Å)
F1,1.95,-1.06,-1.63
C2,1.65,-1.56,-0.36
C3,0.28,-1.11,0.05
C4,-0.92,-1.32,-0.90
C5,-1.48,0.04,-0.42
C6,-0.05,0.38,0.02
O7,0.16,1.03,1.28
C8,0.02,2.36,1.27
F9,0.89,2.97,0.46
F10,0.22,2.81,2.50
F11,-1.20,2.74,0.88
H12,1.72,-2.64,-0.41
H13,2.42,-1.18,0.32
H14,0.05,-1.50,1.05
H15,-0.61,-1.28,-1.94
H16,-1.54,-2.20,-0.73
H17,-2.11,-0.08,0.46
H18,-1.96,0.70,-1.14
H19,0.52,0.90,-0.76

Bonds of each atom but hydrogen, with their lengths:
F1: C2 1.40
C2: F1 1.40, C3 1.50, H12 1.08, H13 1.10
C3: C2 1.50, C4 1.54, C6 1.53, H14 1.10
C4: C3 1.54, C5 1.55, H15 1.09, H16 1.09
C5: C4 1.55, C6 1.53, H17 1.09, H18 1.09
C6: C3 1.53, C5 1.53, O7 1.43, H19 1.10
O7: C6 1.43, C8 1.34
C8: O7 1.34, F9 1.34, F10 1.32, F11 1.34
F9: C8 1.34
F10: C8 1.32
F11: C8 1.34

Angles: F1–C2–C3 110°, C2–C3–C4 120°, C2–C3–C6 119°, C4–C3–C6 87°, C3–C4–C5 88°, C4–C5–C6 87°, C3–C6–C5 89°, C3–C6–O7 113°, C5–C6–O7 119°, C6–O7–C8 115°, O7–C8–F9 113°, O7–C8–F10 108°, O7–C8–F11 112°, F9–C8–F10 108°, F9–C8–F11 107°, F10–C8–F11 108°

# C=CO[C@@H](/C=C\c1ccncc1)c1ccncc1

atom,x (Å),y (Å),z (Å)
C1,-1.18,2.95,0.59
C2,-1.77,2.56,-0.54
O3,-1.51,1.45,-1.29
C4,-0.54,0.55,-0.77
C5,-0.71,-0.73,-1.51
C6,-0.82,-1.95,-0.96
C7,-0.87,-2.25,0.48
C8,-0.01,-3.21,1.02
C9,-0.07,-3.48,2.38
N10,-0.93,-2.89,3.22
C11,-1.76,-1.99,2.69
C12,-1.77,-1.64,1.35
C13,0.88,1.05,-0.96
C14,1.90,0.53,-0.17
C15,3.20,0.96,-0.39
N16,3.54,1.86,-1.33
C17,2.54,2.35,-2.07
C18,1.21,1.99,-1.93
H19,-0.36,2.42,1.05
H20,-1.52,3.86,1.06
H21,-2.56,3.13,-1.00
H22,-0.72,0.41,0.30
H23,-0.67,-0.64,-2.59
H24,-0.83,-2.81,-1.63
H25,0.70,-3.73,0.40
H26,0.59,-4.22,2.82
H27,-2.45,-1.52,3.38
H28,-2.49,-0.91,0.98
H29,1.69,-0.20,0.60
H30,4.01,0.57,0.21
H31,2.83,3.08,-2.82
H32,0.45,2.43,-2.56

Bonds of each atom but hydrogen, with their lengths:
C1: C2 1.33, H19 1.08, H20 1.08
C2: C1 1.33, O3 1.36, H21 1.08
O3: C2 1.36, C4 1.42
C4: O3 1.42, C5 1.49, C13 1.52, H22 1.09
C5: C4 1.49, C6 1.34, H23 1.08
C6: C5 1.34, C7 1.47, H24 1.09
C7: C6 1.47, C8 1.40, C12 1.39
C8: C7 1.40, C9 1.39, H25 1.08
C9: C8 1.39, N10 1.34, H26 1.08
N10: C9 1.34, C11 1.33
C11: N10 1.33, C12 1.38, H27 1.08
C12: C7 1.39, C11 1.38, H28 1.09
C13: C4 1.52, C14 1.39, C18 1.39
C14: C13 1.39, C15 1.39, H29 1.08
C15: C14 1.39, N16 1.35, H30 1.08
N16: C15 1.35, C17 1.34
C17: N16 1.34, C18 1.38, H31 1.09
C18: C13 1.39, C17 1.38, H32 1.08

Double bonds: C1=C2, C5=C6
Aromatic bonds: C7:C8, C7:C12, C8:C9, C9:N10, N10:C11, C11:C12, C13:C14, C13:C18, C14:C15, C15:N16, N16:C17, C17:C18

Angles: C1–C2–O3 128°, C2–O3–C4 116°, O3–C4–C5 107°, O3–C4–C13 113°, C5–C4–C13 109°, C4–C5–C6 126°, C5–C6–C7 126°, C6–C7–C8 120°, C6–C7–C12 123°, C8–C7–C12 117°, C7–C8–C9 119°, C8–C9–N10 124°, C9–N10–C11 117°, N10–C11–C12 124°, C7–C12–C11 119°, C4–C13–C14 119°, C4–C13–C18 122°, C14–C13–C18 118°, C13–C14–C15 119°, C14–C15–N16 124°, C15–N16–C17 116°, N16–C17–C18 125°, C13–C18–C17 118°

# CC#CCC(=S)OCC(=O)OC

atom,x (Å),y (Å),z (Å)
C1,-1.26,-4.74,0.62
C2,-1.51,-3.37,0.17
C3,-1.72,-2.24,-0.20
C4,-1.94,-0.88,-0.67
C5,-0.63,-0.12,-0.79
S6,0.01,0.38,-2.20
O7,-0.10,0.05,0.42
C8,1.13,0.74,0.50
C9,0.94,2.23,0.28
O10,-0.11,2.80,0.30
O11,2.14,2.80,0.12
C12,2.08,4.22,-0.08
H13,-1.19,-4.78,1.70
H14,-0.34,-5.12,0.20
H15,-2.07,-5.40,0.31
H16,-2.57,-0.33,0.04
H17,-2.43,-0.88,-1.64
H18,1.48,0.57,1.52
H19,1.85,0.35,-0.21
H20,1.52,4.45,-0.98
H21,3.11,4.54,-0.18
H22,1.61,4.70,0.78

Bonds of each atom but hydrogen, with their lengths:
C1: C2 1.46, H13 1.08, H14 1.08, H15 1.09
C2: C1 1.46, C3 1.21
C3: C2 1.21, C4 1.46
C4: C3 1.46, C5 1.52, H16 1.10, H17 1.09
C5: C4 1.52, S6 1.63, O7 1.33
S6: C5 1.63
O7: C5 1.33, C8 1.41
C8: O7 1.41, C9 1.52, H18 1.09, H19 1.08
C9: C8 1.52, O10 1.19, O11 1.34
O10: C9 1.19
O11: C9 1.34, C12 1.44
C12: O11 1.44, H20 1.08, H21 1.08, H22 1.09

Double bonds: C5=S6, C9=O10
Triple bond: C2#C3

Angles: C1–C2–C3 180°, C2–C3–C4 178°, C3–C4–C5 111°, C4–C5–S6 124°, C4–C5–O7 110°, S6–C5–O7 126°, C5–O7–C8 117°, O7–C8–C9 111°, C8–C9–O10 125°, C8–C9–O11 109°, O10–C9–O11 126°, C9–O11–C12 114°

# CP(C)CC(=O)C=C(O)O

atom,x (Å),y (Å),z (Å)
C1,2.04,-0.01,0.67
P2,0.93,-0.79,1.91
C3,0.66,-2.41,1.09
C4,-0.69,0.06,1.55
C5,-1.01,0.22,0.10
O6,-1.47,-0.75,-0.55
C7,-0.74,1.47,-0.54
C8,-1.01,1.57,-1.88
O9,-1.49,0.59,-2.58
O10,-0.79,2.70,-2.55
H11,1.67,-0.12,-0.36
H12,2.17,1.05,0.89
H13,3.01,-0.50,0.74
H14,0.31,-2.30,0.06
H15,1.60,-2.95,1.10
H16,-0.08,-2.98,1.65
H17,-0.67,1.03,2.05
H18,-1.46,-0.55,2.01
H19,-0.35,2.32,0.00
H20,-1.59,-0.18,-1.89
H21,-1.05,2.55,-3.46

Bonds of each atom but hydrogen, with their lengths:
C1: P2 1.84, H11 1.10, H12 1.09, H13 1.09
P2: C1 1.84, C3 1.84, C4 1.86
C3: P2 1.84, H14 1.09, H15 1.08, H16 1.09
C4: P2 1.86, C5 1.49, H17 1.09, H18 1.08
C5: C4 1.49, O6 1.25, C7 1.43
O6: C5 1.25
C7: C5 1.43, C8 1.37, H19 1.08
C8: C7 1.37, O9 1.30, O10 1.33
O9: C8 1.30, H20 1.04
O10: C8 1.33, H21 0.96

Double bonds: C5=O6, C7=C8

Angles: C1–P2–C3 99°, C1–P2–C4 102°, C3–P2–C4 101°, P2–C4–C5 115°, C4–C5–O6 120°, C4–C5–C7 119°, O6–C5–C7 121°, C5–C7–C8 118°, C7–C8–O9 123°, C7–C8–O10 121°, O9–C8–O10 116°